Geometry (calculated, gas phase, Å, at the energy minimum)

25
C10H8F3NO3
O 0.5527 3.9250 3.7263
C -0.4225 -0.4757 -0.7757
H 1.2212 1.7600 2.9811
C 1.2837 -3.3839 -1.8992
C 0.0544 -1.7011 -0.5482
H -0.8807 -3.1362 -3.2628
C -0.2420 2.8383 1.8567
H -1.6962 3.7537 0.5883
H -0.9440 -0.2931 -1.7063
H -1.7697 1.7988 -0.9527
H 1.1674 -0.1869 1.4548
F 2.0833 -2.4742 -2.4410
C -1.0862 2.8814 0.7602
N -0.1988 3.9898 2.7643
H -0.6164 -3.6560 -1.0503
F 1.1429 -4.3796 -2.7880
F 1.8957 -3.8884 -0.8234
O -0.7496 -2.3840 -2.6809
H 0.5608 -1.9541 0.3742
O -0.9181 4.9431 2.5040
C -0.3272 0.6579 0.1506
C -1.1177 1.7856 -0.0902
C 0.5697 1.7440 2.1219
C 0.5232 0.6591 1.2632
C -0.0859 -2.8233 -1.5268
SMILES: O=[N+]([O-])c1ccc(/C=C/[C@@H](O)C(F)(F)F)cc1

25
C10H8F3NO3
F 1.3253 -4.2605 1.3346
H 0.3592 4.0011 -0.2706
F -0.4283 -3.6556 2.4304
H -2.7001 1.1224 -1.0278
C 0.6272 0.6073 -0.5038
H 2.0507 2.1807 -0.1645
F 1.4317 -2.6080 2.7220
C -0.7176 0.3140 -0.7592
C 0.3002 -2.2357 0.6887
C -1.6614 1.3302 -0.8257
N -2.2420 3.7157 -0.7115
H 2.4162 -2.3120 0.0629
O -3.3999 3.4012 -0.9419
H -1.0233 -0.7068 -0.9388
C 0.0790 2.9682 -0.4015
H 0.0016 -3.5262 -0.7351
C -1.2466 2.6385 -0.6390
O -0.5332 -2.8968 -0.2432
H 2.6405 -0.1366 -0.7951
C 1.5473 -1.6655 0.0800
C 1.6651 -0.4309 -0.4252
C 0.6549 -3.1997 1.8114
H -0.3074 -1.4494 1.1344
C 1.0109 1.9445 -0.3451
O -1.8499 4.8599 -0.5365
SMILES: O=[N+]([O-])c1ccc(/C=C\[C@@H](O)C(F)(F)F)cc1